**Reaction enthalpies from bond strengths (computed, gas phase, 298.15 K, bond dissociation enthalpies in kJ/mol, from a machine-learned potential, ±2 kJ/mol)**

CS(=O)CC(Br)C(=O)O + water, O → O=C(O)C(O)Br + dimethyl sulfoxide, CS(C)=O: ΔH 35 kJ/mol
  broken: C-C in CS(=O)CC(Br)C(=O)O 346, O-H in water, O 496
  formed: C-O in O=C(O)C(O)Br 382, C-H in dimethyl sulfoxide, CS(C)=O 425